Computed reaction energies (gas phase, 298.15 K, machine-learned potential, ±4 kJ/mol)

| reaction | type | ΔH (kJ/mol) | ΔG (kJ/mol) |
| --- | --- | --- | --- |
| O=[N+]([O-])CC=Cc1cccc(-c2ccccc2)c1 + water (O) ⇌ O=[N+]([O-])CCC(O)c1cccc(-c2ccccc2)c1 | addition of water to the C=C bond | -43.2 | 8.0 |
| O=[N+]([O-])CC=Cc1cccc(-c2ccccc2)c1 + water (O) ⇌ O=[N+]([O-])CC(O)Cc1cccc(-c2ccccc2)c1 | addition of water to the C=C bond | -44.7 | 7.7 |
| O=[N+]([O-])CC=Cc1cccc(-c2ccccc2)c1 + chlorine (ClCl) ⇌ O=[N+]([O-])C(Cl)C=Cc1cccc(-c2ccccc2)c1 + hydrogen chloride (Cl) | chlorination of a saturated carbon | -104.1 | -100.2 |
| O=[N+]([O-])CC=Cc1cccc(-c2ccccc2)c1 + chlorine (ClCl) ⇌ O=[N+]([O-])CC=Cc1cccc(-c2cccc(Cl)c2)c1 + hydrogen chloride (Cl) | chlorination of the aromatic ring | -122.5 | -119.3 |
| O=[N+]([O-])CC=Cc1cccc(-c2ccccc2)c1 + hydrogen bromide (Br) ⇌ O=[N+]([O-])CCC(Br)c1cccc(-c2ccccc2)c1 | addition of hydrogen bromide to the C=C bond | -67.9 | -18.2 |
| O=[N+]([O-])CC=Cc1cccc(-c2ccccc2)c1 + hydrogen bromide (Br) ⇌ O=[N+]([O-])CC(Br)Cc1cccc(-c2ccccc2)c1 | addition of hydrogen bromide to the C=C bond | -62.9 | -12.4 |
| O=[N+]([O-])CC=Cc1cccc(-c2ccccc2)c1 + hydrogen chloride (Cl) ⇌ O=[N+]([O-])CCC(Cl)c1cccc(-c2ccccc2)c1 | addition of hydrogen chloride to the C=C bond | -55.0 | -6.3 |
| O=[N+]([O-])CC=Cc1cccc(-c2ccccc2)c1 + nitric acid (O[N+](=O)[O-]) ⇌ O=[N+]([O-])CC=Cc1cccc(-c2ccccc2)c1[N+](=O)[O-] + water (O) | nitration of the aromatic ring with nitric acid | -101.7 | -95.1 |